Deprotonation enthalpies, computed (gas phase, 298.15 K, ±0.02 eV):

C#Cc1cc2ccc(S)cc2o1:

| ion formed | atom | deprotonation enthalpy (eV) |
| --- | --- | --- |
| C#Cc1cc2ccc([S-])cc2o1 | S | 14.486 |
| [C-]#Cc1cc2ccc(S)cc2o1 | C | 15.604 |

CC(=O)NCNC(=O)NCNC(C)=O:

| ion formed | atom | deprotonation enthalpy (eV) |
| --- | --- | --- |
| CC(=O)[N-]CNC(=O)NCNC(C)=O | N | 14.797 |
| CC(=O)NC[N-]C(=O)NCNC(C)=O | N | 14.986 |
| [CH2-]C(=O)NCNC(=O)NCNC(C)=O | C | 15.868 |

O=C(CF)C(=O)CC1CCC1:

| ion formed | atom | deprotonation enthalpy (eV) |
| --- | --- | --- |
| O=C([CH-]C1CCC1)C(=O)CF | C | 14.930 |
| O=C([CH-]F)C(=O)CC1CCC1 | C | 15.099 |